Geometry and vibrations (calculated, gas phase, Å, at the energy minimum)

O=C(CCCO)OC(=O)COC(F)(F)F, C7H9F3O5:

24
O=C(CCCO)OC(=O)COC(F)(F)F C7H9F3O5
H 1.714 -0.993 2.424
C 0.542 0.807 2.310
O 0.929 -1.654 -2.931
C 1.701 0.007 2.864
H 3.646 0.186 2.830
C -2.415 0.616 -2.320
H -0.391 0.316 2.587
O -2.018 -0.348 -1.470
O 0.704 -0.185 -1.261
F -3.313 0.173 -3.202
O -0.088 -1.326 0.511
C 0.353 -0.305 0.065
H 1.587 1.353 0.490
H -1.618 -1.599 -3.090
F -1.398 1.119 -3.026
C 0.616 0.971 0.801
H 1.590 -0.097 3.946
H -0.130 1.684 0.443
C -1.276 -1.404 -2.076
F -2.961 1.585 -1.614
C 0.216 -1.131 -2.136
O 2.897 0.713 2.548
H 0.551 1.795 2.769
H -1.439 -2.282 -1.460

Harmonic vibrations (cm^-1): 23, 30, 42, 50, 67, 84, 88, 125, 184, 224, 253, 258, 276, 307, 369, 420, 446, 482, 499, 531, 556, 606, 627, 676, 684, 704, 811, 828, 870, 880, 941, 964, 1050, 1079, 1089, 1100, 1113, 1149, 1190, 1205, 1215, 1246, 1261, 1278, 1323, 1326, 1328, 1392, 1397, 1415, 1456, 1462, 1479, 1486, 1537, 1818, 1859, 3024, 3054, 3060, 3072, 3105, 3111, 3121, 3172, 3862
Zero-point energy: 453 kJ/mol
Entropy at 298.15 K (vibrations below 60 cm^-1 counted as 60): 529.9 J/(mol K)
Rotational constants (GHz): 1.040, 0.318, 0.276

O=C(CCCO)OC(=O)Cc1cccs1, C10H12O4S:

27
O=C(CCCO)OC(=O)Cc1cccs1 C10H12O4S
C 1.028 -1.425 1.941
C -1.748 -1.062 -0.283
C 2.117 0.152 -1.221
C -2.687 -0.020 -0.523
H 1.665 0.009 -2.200
C 1.887 1.570 -0.716
C 1.596 -0.956 -0.349
O 1.599 -0.602 0.974
O 1.283 -2.048 -0.732
H 2.372 1.714 0.248
H -3.177 0.148 -1.470
H -1.409 -1.763 -1.031
O -0.190 1.784 -1.863
H 0.320 2.948 -0.224
H 3.187 -0.037 -1.330
C -1.300 -1.087 1.009
H -3.592 1.571 0.700
C 0.420 1.921 -0.585
H 2.349 2.260 -1.424
O 1.590 -1.535 2.985
H -0.690 -2.429 2.574
S -2.025 0.171 1.935
H -1.124 1.620 -1.720
H -0.159 -2.867 0.946
C -2.924 0.734 0.592
C -0.322 -2.036 1.629
H -0.064 1.262 0.138

Harmonic vibrations (cm^-1): 31, 50, 67, 73, 77, 94, 115, 154, 190, 208, 252, 264, 291, 332, 393, 425, 474, 506, 543, 571, 581, 592, 631, 663, 720, 750, 780, 803, 809, 861, 873, 886, 924, 927, 961, 977, 1058, 1062, 1090, 1097, 1107, 1124, 1172, 1187, 1233, 1239, 1258, 1297, 1305, 1325, 1331, 1379, 1397, 1404, 1453, 1461, 1463, 1479, 1483, 1528, 1578, 1810, 1843, 3022, 3052, 3060, 3079, 3085, 3110, 3135, 3142, 3208, 3224, 3254, 3846
Zero-point energy: 552 kJ/mol
Entropy at 298.15 K (vibrations below 60 cm^-1 counted as 60): 519.6 J/(mol K)
Rotational constants (GHz): 0.628, 0.560, 0.384

O=C(CCCO)OC(=O)Cc1ccncc1, C11H13NO4:

29
O=C(CCCO)OC(=O)Cc1ccncc1 C11H13NO4
H 2.760 -2.771 -1.847
H 2.376 1.920 -0.848
N 3.187 -2.721 0.163
C 2.440 -0.017 0.085
C 0.492 1.460 -0.023
H 3.550 -2.438 2.165
H -3.304 1.759 -0.767
H 2.331 1.953 0.931
O -0.058 1.292 1.194
C 1.995 1.425 0.042
H -1.805 -0.942 1.489
O -0.156 1.584 -1.032
C 2.856 -0.613 1.269
C -1.900 -0.233 0.662
H -1.781 0.798 -1.993
H -3.603 -1.214 -0.164
O -2.625 0.361 -2.136
C 3.219 -1.955 1.255
C -3.326 -0.202 0.132
H 2.899 -0.048 2.190
H 2.077 -0.395 -2.007
H -1.205 -0.556 -0.110
H -4.501 0.659 -1.441
H -4.008 0.116 0.921
O -2.144 1.909 1.746
C 2.781 -2.139 -0.969
C -1.468 1.092 1.217
C -3.480 0.724 -1.066
C 2.401 -0.807 -1.060

Harmonic vibrations (cm^-1): 15, 18, 26, 54, 80, 103, 125, 154, 181, 219, 240, 298, 324, 371, 382, 436, 486, 490, 507, 523, 567, 611, 672, 679, 731, 757, 771, 817, 853, 880, 886, 888, 939, 967, 980, 985, 1006, 1008, 1042, 1065, 1093, 1102, 1106, 1116, 1149, 1206, 1223, 1230, 1244, 1263, 1297, 1308, 1332, 1373, 1383, 1398, 1419, 1426, 1447, 1468, 1480, 1483, 1517, 1531, 1614, 1645, 1782, 1874, 3036, 3048, 3058, 3088, 3099, 3109, 3123, 3152, 3175, 3177, 3194, 3197, 3811
Zero-point energy: 610 kJ/mol
Entropy at 298.15 K (vibrations below 60 cm^-1 counted as 60): 521.6 J/(mol K)
Rotational constants (GHz): 0.900, 0.301, 0.282

O=C(CCCl)OC(=O)CC1CC1, C8H11ClO3:

23
O=C(CCCl)OC(=O)CC1CC1 C8H11ClO3
H 1.332 -4.145 0.112
H -2.241 3.293 -1.793
O 1.811 1.703 0.680
H 0.046 -3.257 2.042
H 1.751 -2.811 2.187
C -0.508 1.160 0.335
O 1.276 -0.429 0.987
C 1.114 -3.084 0.171
C -0.623 2.287 -0.652
H 1.927 -2.514 -0.264
H -0.230 3.235 -0.314
H -0.946 0.246 -0.069
C 0.443 -1.217 1.719
C -1.823 2.329 -1.550
O -0.450 -0.798 2.398
H 0.024 2.712 -2.735
H -2.545 1.531 -1.458
Cl -0.324 -2.792 -0.851
C -0.469 1.983 -2.113
C 0.931 0.904 0.699
H -1.043 1.377 1.260
C 0.841 -2.664 1.600
H -0.295 0.953 -2.390

Harmonic vibrations (cm^-1): 18, 29, 51, 69, 84, 114, 132, 192, 232, 313, 341, 364, 416, 461, 538, 590, 639, 695, 700, 779, 804, 834, 854, 894, 910, 951, 970, 1000, 1024, 1054, 1059, 1081, 1086, 1139, 1158, 1172, 1202, 1232, 1236, 1266, 1278, 1345, 1347, 1375, 1440, 1461, 1465, 1477, 1492, 1522, 1821, 1859, 3055, 3061, 3108, 3110, 3139, 3142, 3147, 3177, 3189, 3230, 3243
Zero-point energy: 479 kJ/mol
Entropy at 298.15 K (vibrations below 60 cm^-1 counted as 60): 478.4 J/(mol K)
Rotational constants (GHz): 1.105, 0.517, 0.422

O=C(CCCl)OC(=O)CC1CCC1, C9H13ClO3:

26
O=C(CCCl)OC(=O)CC1CCC1 C9H13ClO3
H 2.547 2.509 -2.870
C -0.891 0.038 0.345
C -0.321 1.410 0.137
C -0.681 -2.631 1.509
H 1.364 3.322 -0.826
H -1.035 2.126 0.550
C 1.497 2.261 -2.734
H 0.908 0.069 -2.583
H 0.991 2.315 -3.697
H -1.324 -3.950 3.092
C -1.414 -1.469 2.135
C -0.013 1.701 -1.312
H -1.314 -3.020 0.711
H 0.247 -2.302 1.050
C 0.710 3.024 -1.646
H 1.923 0.694 -1.267
H -0.034 -4.608 2.057
C -0.425 -3.715 2.532
O -1.093 -0.194 1.679
C 1.151 0.950 -1.996
H 0.104 3.877 -1.946
H -0.916 1.601 -1.915
O -2.188 -1.564 3.034
O -1.172 -0.755 -0.509
H 0.578 1.492 0.753
Cl 0.801 -3.181 3.717

Harmonic vibrations (cm^-1): 19, 27, 45, 68, 88, 98, 101, 161, 206, 256, 264, 329, 355, 418, 459, 533, 573, 618, 668, 696, 736, 767, 783, 815, 888, 917, 925, 939, 966, 971, 985, 997, 1060, 1067, 1108, 1134, 1155, 1169, 1202, 1210, 1227, 1241, 1259, 1261, 1272, 1282, 1298, 1334, 1356, 1402, 1421, 1454, 1458, 1484, 1485, 1492, 1519, 1813, 1851, 3041, 3048, 3053, 3070, 3071, 3073, 3086, 3108, 3117, 3126, 3134, 3137, 3175
Zero-point energy: 556 kJ/mol
Entropy at 298.15 K (vibrations below 60 cm^-1 counted as 60): 499.4 J/(mol K)
Rotational constants (GHz): 1.485, 0.268, 0.253

O=C(CCCl)OC(=O)C[C@@H]1CO1, C7H9ClO4:

21
O=C(CCCl)OC(=O)C[C@@H]1CO1 C7H9ClO4
C 0.239 0.580 -3.201
O 0.943 -1.301 -0.064
H 0.168 -0.199 -3.952
H -1.137 -0.330 -1.816
C -0.122 0.061 -1.825
H -0.077 0.851 -1.075
H -0.345 -1.620 2.841
C -0.939 1.255 2.156
Cl -0.896 1.875 -3.666
C -0.133 -1.225 0.766
O 0.314 1.348 1.457
H -1.742 0.808 1.586
H 1.332 -1.371 2.307
O -1.270 -1.300 0.396
O 1.533 -1.642 -2.174
H 0.758 0.728 3.430
H -1.187 2.125 2.749
C 0.305 -1.035 2.192
C 0.819 -1.045 -1.431
C 0.200 0.433 2.549
H 1.237 1.004 -3.224

Harmonic vibrations (cm^-1): 33, 38, 68, 86, 95, 106, 134, 171, 225, 280, 329, 381, 440, 444, 540, 608, 667, 760, 784, 790, 800, 855, 879, 931, 960, 999, 1033, 1082, 1088, 1100, 1106, 1167, 1173, 1180, 1197, 1265, 1286, 1299, 1314, 1359, 1393, 1441, 1475, 1488, 1502, 1534, 1815, 1847, 3078, 3083, 3110, 3126, 3130, 3142, 3152, 3176, 3226
Zero-point energy: 417 kJ/mol
Entropy at 298.15 K (vibrations below 60 cm^-1 counted as 60): 475.0 J/(mol K)
Rotational constants (GHz): 1.172, 0.466, 0.375